Geometry and vibrations (calculated, isolated molecules, Å, at the energy minimum):

**CC(=O)O[C@@H](N)C(=O)NC[N+](=O)[O-], C5H9N3O5**

Vibrational wavenumbers, cm⁻¹: 33, 39, 51, 58, 70, 94, 108, 198, 226, 292, 324, 328, 365, 391, 450, 485, 552, 565, 588, 608, 663, 671, 725, 782, 842, 886, 894, 950, 1006, 1064, 1072, 1101, 1140, 1184, 1241, 1249, 1270, 1305, 1357, 1369, 1408, 1412, 1429, 1468, 1481, 1487, 1547, 1631, 1676, 1793, 1814, 3067, 3098, 3125, 3145, 3183, 3197, 3515, 3604, 3611
Zero-point energy: 104.8 kcal/mol
Entropy at 298.15 K (vibrations below 60 cm^-1 counted as 60): 494.2 J/(mol K)
Rotational constants (GHz): 1.709, 0.399, 0.381

22
CC(=O)O[C@@H](N)C(=O)NC[N+](=O)[O-]
H -0.00 0.51 2.32
C 0.17 2.47 1.61
O 2.07 3.81 1.42
O -0.10 -1.55 -0.88
O -0.21 1.12 -0.73
C -0.26 0.51 0.31
N -0.21 1.12 1.54
O -2.23 -1.22 -1.54
H 1.37 -1.42 1.21
C -0.44 -1.01 0.39
H 0.02 -1.07 -3.53
H -0.06 2.92 2.57
H -1.41 -2.08 -3.83
C -0.58 -1.89 -3.16
H -0.26 3.04 0.79
N 1.68 2.65 1.44
N 0.39 -1.54 1.43
O 2.38 1.66 1.36
H 0.06 -2.77 -3.09
C -1.10 -1.51 -1.81
H -1.48 -1.22 0.61
H 0.21 -2.52 1.57

**C=CC(=O)CCC#N, C6H7NO**

Vibrational wavenumbers, cm⁻¹: 68, 88, 107, 125, 240, 274, 365, 423, 491, 553, 562, 662, 805, 834, 952, 980, 992, 1025, 1037, 1086, 1189, 1215, 1304, 1320, 1323, 1410, 1454, 1471, 1480, 1668, 1741, 2299, 3055, 3087, 3097, 3134, 3160, 3191, 3251
Zero-point energy: 73.6 kcal/mol
Entropy at 298.15 K (vibrations below 60 cm^-1 counted as 60): 383.6 J/(mol K)
Rotational constants (GHz): 4.540, 1.011, 0.835

15
C=CC(=O)CCC#N
H 1.71 -1.45 0.90
C 0.05 -0.13 0.47
C 0.55 -1.21 2.62
N 0.45 -1.09 3.77
C 0.66 -1.34 1.17
H 0.16 -2.25 0.85
H -1.34 2.68 -2.10
C -0.37 0.82 -1.89
H -0.25 0.65 -2.95
H 0.55 0.79 0.79
C 0.17 -0.26 -1.03
C -0.96 1.92 -1.43
H -1.09 2.11 -0.37
H -1.00 -0.02 0.74
O 0.70 -1.23 -1.54

**CC(=O)/C=C/[C@@H](C=O)CCl, C7H9ClO2**

Vibrational wavenumbers, cm⁻¹: 28, 51, 67, 124, 136, 151, 155, 167, 264, 311, 353, 415, 510, 554, 575, 641, 814, 828, 844, 863, 893, 1003, 1007, 1030, 1049, 1083, 1152, 1181, 1252, 1276, 1292, 1322, 1330, 1364, 1400, 1414, 1479, 1489, 1493, 1689, 1742, 1775, 2949, 3047, 3048, 3104, 3119, 3156, 3168, 3168, 3174
Zero-point energy: 92.2 kcal/mol
Entropy at 298.15 K (vibrations below 60 cm^-1 counted as 60): 450.9 J/(mol K)
Rotational constants (GHz): 1.367, 0.598, 0.466

19
CC(=O)/C=C/[C@@H](C=O)CCl
H -0.95 -2.44 -1.26
H -1.91 0.86 0.53
O -3.39 -0.58 -0.93
H 0.52 -0.68 -0.55
H 2.67 0.59 -0.09
C 2.08 1.40 0.31
H 2.68 1.96 1.02
C -2.18 -0.71 -0.94
C 1.16 0.03 2.18
H 0.30 -0.31 2.77
C -1.35 0.14 -0.05
H 0.21 1.72 1.33
O 2.29 -0.27 2.48
C -1.51 -1.71 -1.84
H -0.80 -1.21 -2.50
H -2.26 -2.22 -2.43
C 0.81 0.88 0.97
Cl 1.68 2.49 -1.04
C -0.02 0.05 0.04

**CC(=O)CC(=O)/N=C/C1CC1, C8H11NO2**

Vibrational wavenumbers, cm⁻¹: 26, 34, 58, 104, 109, 122, 127, 188, 306, 344, 352, 393, 450, 494, 547, 648, 724, 782, 841, 842, 860, 877, 889, 922, 970, 994, 1012, 1043, 1059, 1086, 1132, 1171, 1195, 1207, 1210, 1236, 1275, 1344, 1350, 1400, 1437, 1446, 1474, 1476, 1486, 1514, 1713, 1765, 1778, 3046, 3057, 3062, 3114, 3121, 3151, 3155, 3166, 3203, 3240, 3253
Zero-point energy: 112.0 kcal/mol
Entropy at 298.15 K (vibrations below 60 cm^-1 counted as 60): 458.5 J/(mol K)
Rotational constants (GHz): 1.885, 0.602, 0.502

22
CC(=O)CC(=O)/N=C/C1CC1
H 2.17 2.02 0.28
H 1.68 1.17 3.22
H 0.11 -1.32 -2.47
H 2.70 2.57 2.66
C -2.66 -1.25 -2.28
H 0.68 3.58 1.54
H -2.32 -0.65 -3.12
H 0.40 -0.19 1.56
C -0.26 -1.81 -1.57
H -0.38 -2.87 -1.79
C 0.73 -1.66 -0.43
C -1.61 -1.23 -1.20
O 1.07 -2.58 0.27
O -1.83 -0.79 -0.09
C 1.84 1.94 2.49
N 1.24 -0.36 -0.32
H -0.33 2.17 2.11
H -2.80 -2.27 -2.63
C 1.54 1.60 1.05
C 1.02 0.26 0.78
C 0.64 2.54 1.83
H -3.59 -0.86 -1.89

**COC(=O)OB(O)c1nsc(P(C)C)c1F, C7H10BFNO4PS**

Vibrational wavenumbers, cm⁻¹: 18, 31, 48, 57, 71, 86, 122, 150, 165, 190, 198, 206, 208, 223, 242, 251, 273, 321, 344, 349, 392, 468, 512, 533, 604, 630, 675, 686, 730, 741, 745, 798, 822, 829, 834, 847, 887, 924, 954, 972, 1012, 1027, 1137, 1159, 1191, 1232, 1317, 1324, 1333, 1351, 1367, 1428, 1465, 1468, 1474, 1478, 1483, 1490, 1500, 1509, 1556, 1769, 3029, 3033, 3072, 3119, 3123, 3126, 3136, 3158, 3190, 3665
Zero-point energy: 114.2 kcal/mol
Entropy at 298.15 K (vibrations below 60 cm^-1 counted as 60): 571.6 J/(mol K)
Rotational constants (GHz): 1.226, 0.175, 0.156

26
COC(=O)OB(O)c1nsc(P(C)C)c1F
H -2.66 4.27 -0.91
F -2.00 -0.92 -0.73
N 0.76 1.22 -0.08
H 5.30 -3.29 1.12
O 2.96 -3.28 -0.03
C 0.18 0.04 -0.27
H -5.29 1.50 0.62
H -4.21 0.10 0.51
C -1.22 0.14 -0.50
H 1.12 -3.17 -0.25
O 0.45 -2.47 -0.31
C 3.26 -2.11 0.02
H -2.90 3.76 0.77
C -1.71 1.42 -0.48
H -3.78 1.47 1.55
O 2.41 -1.09 -0.05
H 6.43 -2.12 0.36
H 5.50 -3.27 -0.64
C 5.49 -2.66 0.25
C -3.29 3.69 -0.24
S -0.36 2.42 -0.17
B 1.03 -1.27 -0.21
C -4.24 1.19 0.61
P -3.41 1.95 -0.83
O 4.48 -1.64 0.16
H -4.29 4.12 -0.27